Dissociation curves of C=C(C)C=O and hydrogen fluoride (F), O···H, computed (isolated molecules, molecules kept rigid in the shapes that they have in contact, zero with the same shapes far apart, ±0.4 kJ/mol)

distance (Å)  energy (kJ/mol)
1.29          -4
1.49          -35
1.69          -42
1.89          -39
2.09          -33
2.39          -24
2.69          -17
3.19          -10
3.69          -7
4.69          -3
5.69          -2
7.69          -1